## Isomers (computed, gas phase, 298.15 K, from a machine-learned potential, ±0.3 kcal/mol)

### C14H23N3OS

isomer: relative enthalpy (kcal/mol)
- CS[C@@H]1CC[C@@H](C(=O)c2c(C)nnn2C(C)C)CC1: 0.0
- CS[C@@H]1CC[C@H](C(=O)c2c(C)nnn2C(C)C)CC1: 0.5

### C13H16N3OP

- COc1ccc(/C=C/c2c[nH]nn2)c(P(C)C)c1: 0.0
- COc1ccc(/C=C\c2c[nH]nn2)c(P(C)C)c1: 0.8

### C12H12N2

- C=C/C(Cc1ccc(C#N)cc1)=N/C: 0.0
- C=C/C(Cc1ccc(C#N)cc1)=N\C: 0.2

### C10H11NOS

- CSCC(=O)/N=C/c1ccccc1: 0.0
- CSCC(=O)/N=C\c1ccccc1: 3.2

### C4H7N3OS2

- C[S@](=O)NC(=S)NCC#N: 0.0
- CCOCSc1nnns1: 21.2

### C4H9BO3

- CC/C(O)=C/B(O)O: 0.0
- OCC/C=C/B(O)O: 14.7
- CO/C=C(/C)B(O)O: 17.7

### C4H8O2S

- C[C@H](S)CC(=O)O: 0.0
- CC(=O)O[C@H](C)S: 6.3
- OCCCC(O)=S: 20.8
- CCC(=O)[S@](C)=O: 36.6

### C7H9NO4S

- C=C/C=C(\C(N)=O)C(=O)S(C)(=O)=O: 0.0
- C=C/C=C(/C(N)=O)C(=O)S(C)(=O)=O: 3.1